Computed bond strengths (gas phase, 298.15 K, machine-learned potential, ±1.9 kJ/mol)

Cc1cc(C#N)co1:

bond  radicals formed                         bond dissociation enthalpy (kJ/mol)
C-C   Cc1c[c]co1 + [C]#N                      588.9
C-H   Cc1[c]c(C#N)co1 + hydrogen atom, [H]    508.6
C-H   Cc1cc(C#N)[c]o1 + hydrogen atom, [H]    506.7
C-C   methyl radical, [CH3] + N#Cc1c[c]oc1    479.9
C-H   [CH2]c1cc(C#N)co1 + hydrogen atom, [H]  369.6

Cc1cc(C(=O)O)co1:

bond  radicals formed                            bond dissociation enthalpy (kJ/mol)
C-H   Cc1[c]c(C(=O)O)co1 + hydrogen atom, [H]    508.5
C-H   Cc1cc(C(=O)O)[c]o1 + hydrogen atom, [H]    504.8
C-C   Cc1c[c]co1 + O=[C]O                        478.2
C-C   methyl radical, [CH3] + O=C(O)c1c[c]oc1    477.5
O-H   Cc1cc(C([O])=O)co1 + hydrogen atom, [H]    461.3
C-O   Cc1cc([C]=O)co1 + hydroxyl radical, [OH]   457.0
C-H   [CH2]c1cc(C(=O)O)co1 + hydrogen atom, [H]  368.7

Cc1cc(F)ns1:

bond  radicals formed                       bond dissociation enthalpy (kJ/mol)
C-F   Cc1c[c]ns1 + fluorine atom, [F]       525.1
C-H   Cc1[c]c(F)ns1 + hydrogen atom, [H]    492.8
C-C   methyl radical, [CH3] + Fc1c[c]sn1    454.6
C-H   [CH2]c1cc(F)ns1 + hydrogen atom, [H]  374.1

Cc1cc(O)c[nH]1:

bond  radicals formed                          bond dissociation enthalpy (kJ/mol)
C-H   Cc1[c]c(O)c[nH]1 + hydrogen atom, [H]    500.9
C-H   Cc1cc(O)[c][nH]1 + hydrogen atom, [H]    474.5
C-O   Cc1c[c]c[nH]1 + hydroxyl radical, [OH]   470.2
C-C   methyl radical, [CH3] + Oc1c[c][nH]c1    463.5
C-H   [CH2]c1cc(O)c[nH]1 + hydrogen atom, [H]  359.1
N-H   CC1=CC(O)=C[N]1 + hydrogen atom, [H]     357.0
O-H   Cc1cc([O])c[nH]1 + hydrogen atom, [H]    324.3

Cc1cc(S)nn1CN:

bond  radicals formed                          bond dissociation enthalpy (kJ/mol)
C-H   Cc1[c]c(S)nn1CN + hydrogen atom, [H]     505.2
C-C   methyl radical, [CH3] + NCn1[c]cc(S)n1   464.0
N-H   Cc1cc(S)nn1C[NH] + hydrogen atom, [H]    430.0
C-S   Cc1c[c]nn1CN + sulfanyl radical, [SH]    385.2
C-H   [CH2]c1cc(S)nn1CN + hydrogen atom, [H]   375.2
C-H   Cc1cc(S)nn1[CH]N + hydrogen atom, [H]    374.6
C-N   [CH2]n1nc(S)cc1C + amino radical, [NH2]  341.9
C-N   CC1=CC(S)=N[N]1 + [CH2]N                 335.0
S-H   Cc1cc([S])nn1CN + hydrogen atom, [H]     334.5

Cc1cc[nH]c1:

bond  radicals formed                       bond dissociation enthalpy (kJ/mol)
C-H   Cc1[c][nH]cc1 + hydrogen atom, [H]    501.0
C-H   Cc1c[c][nH]c1 + hydrogen atom, [H]    499.6
C-H   Cc1[c]c[nH]c1 + hydrogen atom, [H]    498.4
C-C   methyl radical, [CH3] + [c]1cc[nH]c1  456.6
N-H   CC1=C[N]C=C1 + hydrogen atom, [H]     390.2
C-H   [CH2]c1cc[nH]c1 + hydrogen atom, [H]  377.2

Cc1ccc(NN)nc1:

bond  radicals formed                         bond dissociation enthalpy (kJ/mol)
C-H   Cc1c[c]c(NN)nc1 + hydrogen atom, [H]    472.0
C-H   Cc1[c]cc(NN)nc1 + hydrogen atom, [H]    468.1
C-H   Cc1[c]nc(NN)cc1 + hydrogen atom, [H]    450.4
C-C   methyl radical, [CH3] + NNc1cc[c]cn1    438.8
C-H   [CH2]c1ccc(NN)nc1 + hydrogen atom, [H]  372.7
C-N   Cc1cc[c]nc1 + [NH]N                     355.7
N-H   Cc1ccc(N[NH])nc1 + hydrogen atom, [H]   335.2
N-H   Cc1ccc([N]N)nc1 + hydrogen atom, [H]    308.6
N-N   Cc1ccc([NH])nc1 + amino radical, [NH2]  240.3